**Bond strengths, calculated (isolated molecules, 298.15 K, machine-learned potential, ±0.02 eV)**

CP(C)CC(F)CC=O:

bond,radicals formed,bond dissociation enthalpy (eV)
C-F,CP(C)C[CH]CC=O + [F] (fluorine atom),4.899
C-H,[CH2]P(C)CC(F)CC=O + [H] (hydrogen atom),4.274
C-H,CP(C)C[C](F)CC=O + [H] (hydrogen atom),4.229
C-H,CP(C)[CH]C(F)CC=O + [H] (hydrogen atom),4.169
C-H,CP(C)CC(F)[CH]C=O + [H] (hydrogen atom),4.010
C-H,CP(C)CC(F)C[C]=O + [H] (hydrogen atom),3.897
C-C,[CH2]P(C)C + O=CC[CH]F,3.780
C-C,[CH2]C(F)CP(C)C + [CH]=O (formyl radical),3.670
C-C,CP(C)C[CH]F + [CH2]C=O,3.609
C-P,[CH3] (methyl radical) + C[P]CC(F)CC=O,3.251
C-P,C[P]C + [CH2]C(F)CC=O,3.216

SCC=CCC1CC1:

bond,radicals formed,bond dissociation enthalpy (eV)
C-H,SCC=CCC1[CH]C1 + [H] (hydrogen atom),4.719
C-H,SCC=[C]CC1CC1 + [H] (hydrogen atom),4.705
C-H,SC[C]=CCC1CC1 + [H] (hydrogen atom),4.699
C-H,SCC=CC[C]1CC1 + [H] (hydrogen atom),4.624
C-C,[CH]=CCS + [CH2]C1CC1,4.277
C-C,[CH2]S + [CH]=CCC1CC1,4.136
S-H,[S]CC=CCC1CC1 + [H] (hydrogen atom),3.798
C-C,[CH2]C=CCS + [CH]1CC1,3.628
C-H,SCC=C[CH]C1CC1 + [H] (hydrogen atom),3.610
C-H,S[CH]C=CCC1CC1 + [H] (hydrogen atom),3.597
C-S,[SH] (sulfanyl radical) + [CH2]C=CCC1CC1,2.628